**Computed deprotonation enthalpies (isolated molecules, 298.15 K, from a machine-learned potential, ±0.5 kcal/mol)**

CP(C)COS(=O)(=O)O

ion formed: atom; deprotonation enthalpy (kcal/mol)
- CP(C)COS(=O)(=O)[O-]: O; 309.8

COc1cc(O)no1

- COc1cc([O-])no1: O; 344.3

CSC(=O)Cc1ccc(F)cc1

- CSC(=O)[CH-]c1ccc(F)cc1: C; 343.6

O=C(CO)NO

- O=C(CO)[N-]O: N; 335.5
- O=C(CO)N[O-]: O; 343.1
- O=C(C[O-])NO: O; 354.7
- O=C([CH-]O)NO: C; 364.5

CCNC(=O)OCSC

- CC[N-]C(=O)OCSC: N; 355.4

C=Cc1nc2ccc(C(C)=O)cc2[nH]1

- C=Cc1nc2ccc(C(C)=O)cc2[n-]1: N; 330.7
- C=Cc1nc2ccc(C([CH2-])=O)cc2[nH]1: C; 361.0

C#Cc1cc(C(F)(F)F)ccn1

- [C-]#Cc1cc(C(F)(F)F)ccn1: C; 361.9

CC(=O)NC(N)C(=O)OCN(C)C

- CC(=O)[N-]C(N)C(=O)OCN(C)C: N; 348.4
- CC(=O)N[C-](N)C(=O)OCN(C)C: C; 360.8
- [CH2-]C(=O)NC(N)C(=O)OCN(C)C: C; 367.1
- CC(=O)NC([NH-])C(=O)OCN(C)C: N; 370.7

C#Cc1ccc2nc(C(=O)OC)[nH]c2c1

- C#Cc1ccc2nc(C(=O)OC)[n-]c2c1: N; 332.5
- [C-]#Cc1ccc2nc(C(=O)OC)[nH]c2c1: C; 366.7